**Bonds broken and formed (calculated, gas phase, 298.15 K, bond dissociation enthalpies in kcal/mol, ±0.5 kcal/mol)**

COC1CCC(O)CC1 + water, O -> COC1CCC(O)(O)CC1 + hydrogen, [H][H]; broken C-H in COC1CCC(O)CC1 94.1, O-H in water, O 118.6; formed C-O in COC1CCC(O)(O)CC1 101.3, H-H in hydrogen, [H][H] 104.1; ΔH 212.7 - 205.4 = 7.3 kcal/mol